## Tautomers, computed (isolated molecules, 298.15 K, ±1.2 to 3 kJ/mol)

tautomer A: tautomer B; ΔH (A to B) (kJ/mol); ΔG (A to B) (kJ/mol)
C#CC(=O)C(=O)C(=C)O: C#CC(=O)C(=O)C(C)=O; -11; -17
C=C(O)c1ccc(C(N)=O)cc1SC: CSc1cc(C(N)=O)ccc1C(C)=O; -37; -42
CSc1cc(C(=N)O)ccc1C(C)=O: CSc1cc(C(N)=O)ccc1C(C)=O; -50; -52
C=C(O)c1ccc(C(=N)O)cc1SC: CSc1cc(C(N)=O)ccc1C(C)=O; -85; -91
O=C([SiH3])C(O)=S: O=C([SiH3])C(=O)S; -12; -15
CC(C)N1CCC(=C(N)O)CC1=O: CC(C)N1CCC(C(N)=O)CC1=O; -99; -97
CC(C)N1CCC(C(=N)O)C=C1O: CC(C)N1CCC(C(N)=O)CC1=O; -138; -139
CC(C)N1CCC(C(N)=O)C=C1O: CC(C)N1CCC(C(N)=O)CC1=O; -96; -95
CC(C)N1CCC(C(=N)O)CC1=O: CC(C)N1CCC(C(N)=O)CC1=O; -51; -50
CC(C)(C)N(C(O)=NC1CNCO1)c1cncnn1: CC(C)(C)N(C(=O)NC1CNCO1)c1cncnn1; -49; -50
C=C(O)C1CCCC(S)O1: CC(=O)C1CCCC(S)O1; -43; -46
CC(O)=C1CCCC(S)O1: CC(=O)C1CCCC(S)O1; -31; -32
COC(=O)C1C=C(c2ccccc2)N=N1: COC(=O)c1cc(-c2ccccc2)n[nH]1; -134; -133
COC(O)=C1C=C(c2ccccc2)N=N1: COC(=O)c1cc(-c2ccccc2)n[nH]1; -132; -134
COC(=O)c1cc(-c2ccccc2)[nH]n1: COC(=O)c1cc(-c2ccccc2)n[nH]1; -12; -12
CN(C)C1CC(S)C(C(=N)O)CO1: CN(C)C1CC(S)C(C(N)=O)CO1; -64; -65
CN(C)C1CC(S)C(=C(N)O)CO1: CN(C)C1CC(S)C(C(N)=O)CO1; -106; -106
Nc1nc(O)ncc1Cl: Nc1nc(=O)[nH]cc1Cl; 9; 6
N=c1nc(O)[nH]cc1Cl: Nc1nc(=O)[nH]cc1Cl; -71; -74
N=c1[nH]c(=O)[nH]cc1Cl: Nc1nc(=O)[nH]cc1Cl; -5; -8
N=c1[nH]c(O)ncc1Cl: Nc1nc(=O)[nH]cc1Cl; -45; -49
[O-][O+]=C=[N+]([O-])O: O=[N+]([O-])C=[O+][O-]; -167; -166
CC(CC=CO)C(=N)O: CC(CCC=O)C(N)=O; -88; -88
CC(CC=CO)C(N)=O: CC(CCC=O)C(N)=O; -25; -27
CC(CCC=O)C(=N)O: CC(CCC=O)C(N)=O; -57; -55
CC(CC=CO)=C(N)O: CC(CCC=O)C(N)=O; -129; -129
C=CC1C=C(O)N(Cl)C1: C=CC1CC(=O)N(Cl)C1; -89; -89